Computed conformers of NC(=O)[C@]12CCC[C@@H]1CCS2 (isolated molecules, atoms numbered as in the SMILES, hydrogens last, from a machine-learned potential, ±0.004 eV)

conformer: shape | relative energy (eV)
1: H12-N1-C2-O3 -163°; N1-C2-C4-C5 -148° | 0.000
2: H12-N1-C2-O3 8°; N1-C2-C4-C5 131° | 0.258